Computed proton affinities (gas phase, 298.15 K, ±0.03 eV)

**CS(=O)(=O)c1c[nH]c2cc(N)ccc12**

ion formed                          atom  proton affinity (eV)
CS(=O)(=O)c1c[nH]c2cc([NH3+])ccc12  N     9.112
CS(=O)(=[OH+])c1c[nH]c2cc(N)ccc12   O     9.008

**CS(=O)(=O)c1c[nH]c2cc(O)ccc12**

ion formed                          atom  proton affinity (eV)
CS(=O)(=[OH+])c1c[nH]c2cc(O)ccc12   O     8.888
CS(=O)(=O)c1c[nH]c2cc([OH2+])ccc12  O     7.733